## Isomers (calculated, isolated molecules, 298.15 K, ±0.9 kJ/mol)

### C6H9NOSi

isomer,ΔH relative to the lowest isomer listed (kJ/mol)
N#CCCC(=O)/C=C/[SiH3],2.9
N#CCCC(=O)/C=C\[SiH3],0.0

### C5H5N

isomer,ΔH relative to the lowest isomer listed (kJ/mol)
C#CC=C=CN,149.4
C=C=CCC#N,3.0
CC#CCC#N,0.0

### C12H25BN4O4S

isomer,ΔH relative to the lowest isomer listed (kJ/mol)
C[C@@H]1N[C@H]2CN[C@@H](S(=O)(=O)N[C@@H]3CCNC3)C[C@@H]2[C@@H]1B(O)O,35.8
C[C@@H]1N[C@@H]2CN[C@@H](S(=O)(=O)N[C@H]3CCNC3)C[C@H]2[C@H]1B(O)O,18.1
C[C@@H]1N[C@@H]2CN[C@H](S(=O)(=O)N[C@H]3CCNC3)C[C@@H]2[C@@H]1B(O)O,7.4
C[C@@H]1N[C@@H]2CN[C@H](S(=O)(=O)N[C@H]3CCNC3)C[C@@H]2[C@H]1B(O)O,0.0

### C4H8O2Si

isomer,ΔH relative to the lowest isomer listed (kJ/mol)
O=C/C=C\[C@@H](O)[SiH3],8.3
O=C/C=C/[C@@H](O)[SiH3],0.0

### C8H10OS

isomer,ΔH relative to the lowest isomer listed (kJ/mol)
CC(=O)/C=C/C=C\C=C/S,7.8
CC(=O)/C=C/C=C\C=C\S,6.2
CC(=O)/C=C/C=C/C=C\S,0.6
CC(=O)/C=C/C=C/C=C/S,0.0

### C9H12O3

isomer,ΔH relative to the lowest isomer listed (kJ/mol)
COC(=O)[C@@H]1C[C@@H]1/C=C/[C@@H]1CO1,9.4
COC(=O)[C@@H]1C[C@@H]1/C=C\[C@@H]1CO1,9.0
COC(=O)[C@@H]1C[C@@H]1/C=C\[C@H]1CO1,8.9
COC(=O)[C@@H]1C[C@H]1/C=C/[C@@H]1CO1,0.0

### C13H16BrN3O3

isomer,ΔH relative to the lowest isomer listed (kJ/mol)
C[C@@]12CCOC[C@@H]1CC[C@@](Br)(Oc1cnno1)[C@@H]2C#N,21.0
C[C@@]12CCOC[C@@H]1CC[C@@](Br)(Oc1cnno1)[C@H]2C#N,2.7
C[C@@]12CCOC[C@H]1CC[C@@](Br)(Oc1cnno1)[C@@H]2C#N,0.0
C[C@@]12CCOC[C@@H]1CC[C@](Br)(Oc1cnno1)[C@H]2C#N,0.0

### C8H14O2S

isomer,ΔH relative to the lowest isomer listed (kJ/mol)
C[S@@](=O)[C@H]1CC[C@@H]([C@@H]2CO2)C1,2.0
C[S@@](=O)[C@@H]1CC[C@H]([C@@H]2CO2)C1,0.6
C[S@@](=O)[C@@H]1CC[C@@H]([C@H]2CO2)C1,0.3
C[S@@](=O)[C@@H]1CC[C@@H]([C@@H]2CO2)C1,0.0